Enthalpies of homolysis, calculated (gas phase, 298.15 K, machine-learned potential, ±0.6 kcal/mol)

CS(=O)(=O)c1ccncc1C1CC1:

bond: radicals formed, enthalpy of homolysis (kcal/mol)
- C-S: methyl radical ([CH3]) + O=[S](=O)c1ccncc1C1CC1, 71.7
- C-S: C[S](=O)=O + [c]1ccncc1C1CC1, 78.5
- C-C: CS(=O)(=O)c1[c]cncc1 + [CH]1CC1, 113.8
- C-H: [CH2]S(=O)(=O)c1ccncc1C1CC1 + hydrogen atom ([H]), 104.5
- C-H: CS(=O)(=O)c1[c]cncc1C1CC1 + hydrogen atom ([H]), 114.1
- C-H: CS(=O)(=O)c1c[c]ncc1C1CC1 + hydrogen atom ([H]), 108.1
- C-H: CS(=O)(=O)c1ccn[c]c1C1CC1 + hydrogen atom ([H]), 105.6
- C-H: CS(=O)(=O)c1ccncc1[C]1CC1 + hydrogen atom ([H]), 96.4
- C-H: CS(=O)(=O)c1ccncc1C1[CH]C1 + hydrogen atom ([H]), 108.1

CS(=O)(=O)c1ccncc1C=O:

- C-S: methyl radical ([CH3]) + O=Cc1cnccc1[S](=O)=O, 71.9
- C-S: C[S](=O)=O + O=Cc1[c]ccnc1, 76.5
- C-C: CS(=O)(=O)c1[c]cncc1 + formyl radical ([CH]=O), 95.4
- C-H: [CH2]S(=O)(=O)c1ccncc1C=O + hydrogen atom ([H]), 104.0
- C-H: CS(=O)(=O)c1[c]cncc1C=O + hydrogen atom ([H]), 114.1
- C-H: CS(=O)(=O)c1c[c]ncc1C=O + hydrogen atom ([H]), 108.2
- C-H: CS(=O)(=O)c1ccn[c]c1C=O + hydrogen atom ([H]), 107.7
- C-H: CS(=O)(=O)c1ccncc1[C]=O + hydrogen atom ([H]), 90.7